Calculated positions (Å) and forces (meV/Å, ±9), one bond to hydrogen stretched or pressed. Atoms in the order of the SMILES, hydrogens last

| molecule | bond | relaxed length (Å) | length (Å) | force on H, away from its neighbour (meV/Å) | energy above the relaxed shape (meV) |
| --- | --- | --- | --- | --- | --- |
| C=CC(=C)/C=C\c1ccc([N+](=O)[O-])cc1 | C6–H22 | 1.085 | 0.998 | 3846 | 154 |
| C=CO[C@@H](O)/C=C\[C@H]1CO1 | O5–H15 | 0.969 | 1.066 | -3202 | 174 |
| O=C(O)C[C@@H]1C=CC=CC1=O | C8–H18 | 1.082 | 0.952 | 6660 | 381 |
| O=P(O)(O)Oc1cccc(-c2ccc(F)cc2)c1 | C13–H25 | 1.080 | 1.188 | -2819 | 168 |
| COO/C=C/SC | C1–H8 | 1.090 | 1.199 | -2632 | 161 |
| CN(C)C(=C=O)COC(F)(F)F | C1–H13 | 1.100 | 1.430 | -4008 | 910 |

# C=CC(=C)/C=C\c1ccc([N+](=O)[O-])cc1

Positions:
C1 2.315 0.605 3.171
C2 2.074 -0.576 2.589
C3 1.935 -0.772 1.147
C4 1.572 -1.965 0.649
C5 2.264 0.357 0.251
C6 1.460 0.923 -0.660
C7 0.040 0.625 -0.906
C8 -0.849 0.336 0.136
C9 -2.186 0.082 -0.123
C10 -2.630 0.123 -1.438
N11 -4.044 -0.148 -1.718
O12 -4.411 -0.094 -2.882
O13 -4.768 -0.412 -0.770
C14 -1.784 0.424 -2.493
C15 -0.449 0.683 -2.214
H16 2.425 1.508 2.586
H17 2.403 0.692 4.243
H18 1.955 -1.462 3.203
H19 1.476 -2.124 -0.414
H20 1.364 -2.798 1.307
H21 3.274 0.742 0.336
H22 1.856 1.622 -1.252
H23 -0.492 0.323 1.155
H24 -2.885 -0.137 0.668
H25 -2.172 0.456 -3.498
H26 0.226 0.924 -3.023

Forces:
C1 5 8 0
C2 -6 -7 16
C3 32 4 -9
C4 -2 -28 35
C5 -74 -79 60
C6 -1449 -2577 2157
C7 -11 -49 80
C8 -30 -11 -14
C9 -5 11 -9
C10 36 0 -13
N11 42 5 22
O12 -20 1 -44
O13 -30 -8 21
C14 -14 8 27
C15 -24 -7 0
H16 0 -1 6
H17 -4 -2 -4
H18 1 4 -2
H19 -1 0 -18
H20 -1 23 -12
H21 13 7 -10
H22 1524 2701 -2274
H23 6 0 2
H24 -2 -3 5
H25 0 -3 -6
H26 12 4 -16

# C=CO[C@@H](O)/C=C\[C@H]1CO1

Positions:
C1 1.752 2.287 1.776
C2 1.733 1.026 1.357
O3 1.059 0.661 0.228
C4 1.258 -0.692 -0.157
O5 0.820 -1.583 0.817
C6 0.570 -0.859 -1.488
C7 -0.687 -0.504 -1.757
C8 -1.657 0.081 -0.797
C9 -2.805 -0.708 -0.346
O10 -1.698 -0.460 0.530
H11 2.285 2.536 2.678
H12 1.239 3.068 1.235
H13 2.222 0.220 1.888
H14 2.328 -0.878 -0.262
H15 -0.234 -1.442 0.898
H16 1.160 -1.307 -2.275
H17 -1.064 -0.650 -2.762
H18 -1.762 1.160 -0.817
H19 -3.721 -0.212 -0.060
H20 -2.893 -1.733 -0.682

Forces:
C1 9 25 19
C2 -15 -35 -23
O3 15 50 -11
C4 -184 -66 74
O5 -3053 324 284
C6 33 36 22
C7 -24 -1 -10
C8 48 14 -70
C9 -35 -25 -29
O10 7 -10 88
H11 4 -1 0
H12 -7 -1 -3
H13 -4 2 -2
H14 38 -4 1
H15 3174 -287 -360
H16 4 -13 -8
H17 -8 -3 -2
H18 -3 -1 16
H19 -2 4 19
H20 4 -7 -4

# O=C(O)C[C@@H]1C=CC=CC1=O

Positions:
O1 2.854 -0.683 -0.241
C2 2.206 -0.304 -1.182
O3 2.620 -0.450 -2.455
C4 0.878 0.390 -1.114
C5 0.266 0.357 0.286
C6 -0.128 -1.025 0.702
C7 -1.345 -1.304 1.188
C8 -2.352 -0.264 1.328
C9 -2.122 1.010 0.957
C10 -0.840 1.405 0.370
O11 -0.646 2.536 -0.042
H12 3.487 -0.873 -2.414
H13 1.026 1.429 -1.414
H14 0.209 -0.059 -1.848
H15 1.043 0.699 0.980
H16 0.628 -1.795 0.620
H17 -1.595 -2.311 1.493
H18 -3.199 -0.503 1.691
H19 -2.876 1.781 1.045

Forces:
O1 -22 12 -25
C2 41 -19 36
O3 -22 14 -12
C4 -14 32 -13
C5 9 -6 0
C6 22 -36 4
C7 66 42 -29
C8 5751 1612 -2457
C9 108 22 -44
C10 -48 32 9
O11 9 -6 -6
H12 18 -9 8
H13 0 -20 6
H14 -3 -7 -9
H15 9 0 5
H16 -9 14 -3
H17 -4 9 -3
H18 -5928 -1676 2531
H19 17 -12 2

# O=P(O)(O)Oc1cccc(-c2ccc(F)cc2)c1

Positions:
O1 -0.367 2.394 -2.672
P2 0.396 3.280 -1.805
O3 1.960 3.094 -1.860
O4 0.181 4.817 -2.067
O5 0.115 3.214 -0.254
C6 0.336 2.057 0.489
C7 1.015 2.207 1.688
C8 1.220 1.082 2.476
C9 0.758 -0.163 2.065
C10 0.081 -0.304 0.852
C11 -0.411 -1.626 0.408
C12 -1.625 -1.750 -0.272
C13 -2.092 -2.991 -0.687
C14 -1.327 -4.109 -0.416
F15 -1.772 -5.313 -0.815
C16 -0.118 -4.031 0.251
C17 0.333 -2.782 0.660
C18 -0.138 0.827 0.060
H19 2.230 2.640 -2.663
H20 -0.620 4.968 -2.575
H21 1.365 3.184 1.983
H22 1.736 1.179 3.421
H23 0.902 -1.025 2.700
H24 -2.222 -0.870 -0.464
H25 -3.127 -3.107 -1.258
H26 0.455 -4.929 0.431
H27 1.287 -2.705 1.162
H28 -0.643 0.754 -0.892

Forces:
O1 -24 -24 -24
P2 19 25 38
O3 -1 5 1
O4 -13 5 -5
O5 5 -5 -9
C6 13 30 12
C7 -17 -11 -25
C8 -1 5 6
C9 5 -5 13
C10 -22 -6 0
C11 24 -39 0
C12 -93 22 -38
C13 -2276 -199 -1259
C14 -108 -97 -63
F15 26 19 14
C16 0 10 -9
C17 -12 -6 3
C18 13 -20 2
H19 0 -2 -1
H20 15 -2 5
H21 1 -1 2
H22 1 -1 -3
H23 1 13 -10
H24 0 4 3
H25 2458 255 1356
H26 -20 19 -5
H27 12 4 4
H28 -6 2 -7

# COO/C=C/SC

Positions:
C1 -1.918 -1.366 -1.837
O2 -0.739 -1.656 -1.105
O3 -1.133 -1.582 0.284
C4 -0.602 -0.466 0.854
C5 0.169 0.461 0.283
S6 0.600 1.892 1.201
C7 2.389 1.681 1.303
H8 -2.302 -0.255 -1.601
H9 -2.695 -2.094 -1.616
H10 -1.618 -1.444 -2.880
H11 -0.915 -0.417 1.888
H12 0.482 0.379 -0.746
H13 2.823 1.605 0.310
H14 2.783 2.568 1.795
H15 2.640 0.799 1.888

Forces:
C1 -611 2227 516
O2 -149 79 -41
O3 21 -23 -4
C4 1 14 -6
C5 -19 -12 42
S6 -4 -1 -5
C7 2 -12 31
H8 820 -2444 -534
H9 -62 75 51
H10 -7 82 18
H11 -2 1 -3
H12 8 5 -28
H13 2 -1 -19
H14 4 -3 0
H15 -6 14 -16

# CN(C)C(=C=O)COC(F)(F)F

Positions:
C1 0.268 -1.830 -1.825
N2 -0.226 -0.825 -0.897
C3 -1.156 0.092 -1.552
C4 0.806 -0.157 -0.170
C5 1.910 0.222 -0.803
O6 2.885 0.443 -1.396
C7 0.622 0.159 1.262
O8 -0.317 1.264 1.383
C9 -0.755 1.490 2.625
F10 0.242 1.736 3.486
F11 -1.441 0.455 3.128
F12 -1.555 2.541 2.603
H13 0.997 -1.267 -2.919
H14 -0.580 -2.376 -2.235
H15 0.913 -2.528 -1.296
H16 -1.505 0.827 -0.834
H17 -2.008 -0.477 -1.921
H18 -0.690 0.615 -2.398
H19 0.198 -0.705 1.771
H20 1.559 0.452 1.734

Forces:
C1 1384 1585 -2006
N2 343 -274 -637
C3 -103 17 16
C4 46 22 94
C5 43 -48 -138
O6 -47 24 78
C7 -32 -18 -10
O8 -1 2 -5
C9 -7 1 8
F10 -5 1 -8
F11 3 7 1
F12 8 -5 6
H13 -2043 -1616 3046
H14 142 185 -279
H15 211 158 -200
H16 -7 -4 20
H17 5 6 -7
H18 51 -45 22
H19 8 7 8
H20 2 -5 -10